# Isomers, computed (gas phase, 298.15 K, ±1.1 kJ/mol)

## C8H14F3P

isomer: enthalpy above the lowest of these (kJ/mol)
- CP(C)[C@@H]1CC[C@@H](C(F)(F)F)C1: 0
- CP(C)[C@@H]1CC[C@H](C(F)(F)F)C1: 1

## C15H17NO

- COc1ccc([C@@H]2C=CCC[C@H]2CC#N)cc1: 0
- COc1ccc([C@@H]2C=CCC[C@@H]2CC#N)cc1: 4

## C13H15NO2

- C=C(C)COC(=O)/C=C/c1ccc(N)cc1: 0
- C=C(C)COC(=O)/C=C\c1ccc(N)cc1: 22

## C12H15N7O3S2

- CC(C)(CS(N)(=O)=O)c1c(O)nnnc1/C=C(/S)c1ncncn1: 0
- CC(C)(CS(N)(=O)=O)c1c(O)nnnc1/C=C(\S)c1ncncn1: 1